Bond lengths and angles of Cc1cccc(CO)c1[C@H](CO)C(=O)[C@H]1CCO[C@@H]2CCC[C@@H]21, computed (isolated molecules, atoms numbered as in the SMILES, hydrogens last)

| bond | length (Å) |
| --- | --- |
| C1-C2 | 1.507 |
| C2:C3 | 1.396 |
| C3:C4 | 1.385 |
| C4:C5 | 1.387 |
| C5:C6 | 1.393 |
| C6-C7 | 1.507 |
| C7-O8 | 1.421 |
| C6:C9 | 1.409 |
| C9-C10 | 1.517 |
| C10-C11 | 1.533 |
| C11-O12 | 1.410 |
| C10-C13 | 1.527 |
| C13=O14 | 1.217 |
| C13-C15 | 1.520 |
| C15-C16 | 1.529 |
| C16-C17 | 1.519 |
| C17-O18 | 1.419 |
| O18-C19 | 1.418 |
| C19-C20 | 1.515 |
| C20-C21 | 1.540 |
| C21-C22 | 1.547 |
| C22-C23 | 1.539 |
| C9:C2 | 1.407 |
| C23-C15 | 1.540 |
| C23-C19 | 1.530 |

| angle | value (degrees) |
| --- | --- |
| C1-C2-C3 | 117.7 |
| C1-C2-C9 | 122.9 |
| C3-C2-C9 | 119.3 |
| C2-C3-C4 | 121.5 |
| C3-C4-C5 | 119.1 |
| C4-C5-C6 | 120.8 |
| C5-C6-C7 | 117.7 |
| C5-C6-C9 | 120.2 |
| C7-C6-C9 | 122.1 |
| C6-C7-O8 | 113.4 |
| C6-C9-C10 | 119.8 |
| C6-C9-C2 | 119.0 |
| C10-C9-C2 | 121.2 |
| C9-C10-C11 | 112.3 |